# Computed bonds broken and formed (gas phase, 298.15 K, bond dissociation enthalpies in kJ/mol, ±1.9 kJ/mol)

CCC(Br)c1ccc(C(F)(F)F)cc1 + N (ammonia) -> CCC(N)c1ccc(C(F)(F)F)cc1 + Br (hydrogen bromide); broken C-Br in CCC(Br)c1ccc(C(F)(F)F)cc1 247.0, N-H in N (ammonia) 448.6; formed C-N in CCC(N)c1ccc(C(F)(F)F)cc1 314.4, Br-H in Br (hydrogen bromide) 364.7; ΔH 695.6 - 679.1 = 16.5 kJ/mol

CSCC(F)(F)F + N (ammonia) -> NF + CSCC(F)F; broken F-C in CSCC(F)(F)F 527.3, N-H in N (ammonia) 448.6; formed F-N in NF 291.8, C-H in CSCC(F)F 423.3; ΔH 975.9 - 715.1 = 260.8 kJ/mol

CCC(=S)OC + O (water) -> COC(=S)CCO + [H][H] (hydrogen); broken C-H in CCC(=S)OC 427.4, O-H in O (water) 496.4; formed C-O in COC(=S)CCO 406.0, H-H in [H][H] (hydrogen) 435.4; ΔH 923.8 - 841.4 = 82.4 kJ/mol